## Geometry and vibrations of C=CSc1nc(B(O)O)nc(O[C@H](C)SC)c1[Si](C)(C)C, C12H21BN2O3S2Si, calculated (gas phase, Å, at the energy minimum)

42
C=CSc1nc(B(O)O)nc(O[C@H](C)SC)c1[Si](C)(C)C
H -1.2210 -1.4557 3.8854
C -3.1927 1.5029 -0.6954
H 1.0125 -1.5973 2.7896
H 2.5051 0.7741 1.2903
N 0.5458 -1.4780 -1.7870
O 2.3707 -4.0733 0.1405
C -0.4968 -0.8102 -4.2738
H -0.5554 3.0046 -2.1070
H -0.8525 0.1842 4.4416
C 0.1212 -0.5419 0.7127
C -1.5516 2.3448 1.6903
H -3.6640 0.7059 -0.1180
C -0.1728 -0.3606 -1.6011
C 2.9899 0.3709 2.1767
O -0.1150 -0.0875 1.9530
H -2.0969 3.2917 1.7129
B 1.8882 -3.3866 -0.9201
H -2.0874 1.6269 2.3087
C -0.4427 0.2019 -0.3438
O 2.1446 -3.8061 -2.1778
H -1.1784 4.1055 -0.8785
H 0.0627 0.5399 -5.7978
H -0.6989 -1.8275 -3.9735
H 0.3928 3.3401 -0.6587
H 3.3074 -0.6526 1.9942
H 1.7374 -3.1957 -2.8017
Si -1.4521 1.8010 -0.0889
C -0.1547 -0.4811 -5.5185
H 2.0937 -3.6431 0.9542
H -0.5694 2.5023 2.1331
S -0.7774 0.4223 -3.0599
H -3.2327 1.2279 -1.7476
C -0.4223 -0.7855 4.1968
S 1.9004 0.4675 3.6082
C 1.0219 -2.0754 -0.6962
H -3.7858 2.4089 -0.5564
C 0.5837 -0.6433 3.0783
H 0.0589 -1.1928 5.0833
C -0.6190 3.1808 -1.0353
H 3.8588 0.9813 2.4102
H -0.0943 -1.2409 -6.2838
N 0.8378 -1.6502 0.5604

Harmonic vibrations (cm^-1): 17, 20, 32, 34, 42, 57, 65, 69, 89, 105, 114, 124, 134, 139, 156, 166, 182, 193, 202, 214, 218, 221, 226, 236, 246, 258, 290, 310, 333, 345, 369, 394, 413, 457, 498, 519, 569, 595, 612, 619, 643, 650, 675, 678, 688, 701, 706, 730, 740, 750, 761, 778, 787, 821, 838, 866, 874, 874, 894, 927, 973, 975, 977, 1004, 1037, 1046, 1053, 1071, 1085, 1105, 1150, 1218, 1271, 1289, 1292, 1294, 1296, 1300, 1308, 1343, 1362, 1396, 1416, 1420, 1454, 1458, 1459, 1461, 1467, 1470, 1474, 1479, 1488, 1493, 1501, 1502, 1538, 1571, 1639, 3027, 3029, 3029, 3047, 3051, 3103, 3106, 3111, 3126, 3133, 3135, 3136, 3137, 3140, 3145, 3149, 3154, 3206, 3250, 3800, 3829
Zero-point energy: 856.8 kJ/mol
Entropy at 298.15 K (vibrations below 60 cm^-1 counted as 60): 736.3 J/(mol K)
Rotational constants (GHz): 0.272, 0.201, 0.131